Calculated heats of reaction (gas phase, 298.15 K, from a machine-learned potential, ±3 kJ/mol)

reaction	type	reaction enthalpy (kJ/mol)
CP(C)N1CC1C(=O)O + chlorine (ClCl) = CP(C)N1C(Cl)C1C(=O)O + hydrogen chloride (Cl)	chlorination of a saturated carbon	-115.0
CP(C)N1CC1C(=O)O + methanol (CO) = COC(=O)C1CN1P(C)C + water (O)	esterification with methanol	-15.2
CP(C)N1CC1C(=O)O = CP(C)N1CC1 + carbon dioxide (O=C=O)	loss of carbon dioxide	-17.7
CP(C)N1CC1C(=O)O + chlorine (ClCl) = CP(C)N1CC1(Cl)C(=O)O + hydrogen chloride (Cl)	chlorination of a saturated carbon	-98.7
CP(C)N1CC1C(=O)O + methane (C) = CC1CN1P(C)C + formic acid (O=CO)	exchange of groups with methane	34.3
CP(C)N1CC1C(=O)O + methylamine (CN) = CNC(=O)C1CN1P(C)C + water (O)	condensation of the acid with methylamine	-38.3
C=CCOC(C=C)COC + hydrogen bromide (Br) = C=CC(COC)OCCCBr	addition of hydrogen bromide to the C=C bond	-77.5
C=CCOC(C=C)COC + hydrogen ([H][H]) = C=CCOC(CC)COC	hydrogenation of the C=C bond	-128.2
C=CCOC(C=C)COC + water (O) = C=CCOC(COC)C(C)O	addition of water to the C=C bond	-55.2
C=CCOC(C=C)COC + bromine (BrBr) = C=CCOC(COC)C(Br)CBr	addition of bromine to the C=C bond	-122.1
C=CCOC(C=C)COC + water (O) = C=CC(COC)OCC(C)O	addition of water to the C=C bond	-60.0
C=CCOC(C=C)COC + 1,3-butadiene (C=CC=C) = C=CCOC(COC)C1CC=CCC1	Diels-Alder reaction with 1,3-butadiene	-164.1
C=CCOC(C=C)COC + 1,3-butadiene (C=CC=C) = C=CC(COC)OCC1CC=CCC1	Diels-Alder reaction with 1,3-butadiene	-169.5
C=CCOC(C=C)COC + bromine (BrBr) = C=CC(COC)OCC(Br)CBr	addition of bromine to the C=C bond	-123.8
CN(C)c1cccc(C=CCS(C)(=O)=O)c1 + hydrogen ([H][H]) = CN(C)c1cccc(CCCS(C)(=O)=O)c1	hydrogenation of the C=C bond	-108.6
CN(C)c1cccc(C=CCS(C)(=O)=O)c1 + nitric acid (O[N+](=O)[O-]) = CN(C)c1cccc(C=CCS(C)(=O)=O)c1[N+](=O)[O-] + water (O)	nitration of the aromatic ring with nitric acid	-99.9
CN(C)c1cccc(C=CCS(C)(=O)=O)c1 + bromine (BrBr) = CN(C)c1cccc(C(Br)C(Br)CS(C)(=O)=O)c1	addition of bromine to the C=C bond	-97.7
CN(C)c1cccc(C=CCS(C)(=O)=O)c1 + chlorine (ClCl) = CN(C)c1cccc(C=CCS(=O)(=O)CCl)c1 + hydrogen chloride (Cl)	chlorination of a saturated carbon	-99.2
CN(C)c1cccc(C=CCS(C)(=O)=O)c1 + hydrogen chloride (Cl) = CN(C)c1cccc(CC(Cl)CS(C)(=O)=O)c1	addition of hydrogen chloride to the C=C bond	-44.5
CN(C)c1cccc(C=CCS(C)(=O)=O)c1 + chlorine (ClCl) = CN(C)c1cc(Cl)cc(C=CCS(C)(=O)=O)c1 + hydrogen chloride (Cl)	chlorination of the aromatic ring	-124.5
CN(C)c1cccc(C=CCS(C)(=O)=O)c1 + hydrogen bromide (Br) = CN(C)c1cccc(C(Br)CCS(C)(=O)=O)c1	addition of hydrogen bromide to the C=C bond	-61.6
CN(C)c1cccc(C=CCS(C)(=O)=O)c1 + hydrogen chloride (Cl) = CN(C)c1cccc(C(Cl)CCS(C)(=O)=O)c1	addition of hydrogen chloride to the C=C bond	-51.6
CC(C#N)Cc1ccccc1 + nitric acid (O[N+](=O)[O-]) = CC(C#N)Cc1cccc([N+](=O)[O-])c1 + water (O)	nitration of the aromatic ring with nitric acid	-127.6
CC(C#N)Cc1ccccc1 + chlorine (ClCl) = CC(C#N)Cc1ccc(Cl)cc1 + hydrogen chloride (Cl)	chlorination of the aromatic ring	-122.2
CC(C#N)Cc1ccccc1 + methane (C) = ethane (CC) + N#CCCc1ccccc1	exchange of groups with methane	17.4
CC(C#N)Cc1ccccc1 + chlorine (ClCl) = N#CC(CCl)Cc1ccccc1 + hydrogen chloride (Cl)	chlorination of a saturated carbon	-114.7
CC(C#N)Cc1ccccc1 + water (O) = CC(Cc1ccccc1)C(N)=O	addition of water to the C≡N bond	-76.2
CC(C#N)Cc1ccccc1 + chlorine (ClCl) = CC(C#N)Cc1ccccc1Cl + hydrogen chloride (Cl)	chlorination of the aromatic ring	-127.2
CC(C#N)Cc1ccccc1 + chlorine (ClCl) = CC(C#N)C(Cl)c1ccccc1 + hydrogen chloride (Cl)	chlorination of a saturated carbon	-116.3
CC(C#N)Cc1ccccc1 + nitric acid (O[N+](=O)[O-]) = CC(C#N)Cc1ccccc1[N+](=O)[O-] + water (O)	nitration of the aromatic ring with nitric acid	-122.3